**Bond lengths and angles (calculated, isolated molecules, atoms numbered as in the SMILES, hydrogens last)**

**COc1ccc(CC(=O)C(=O)CB(O)O)cc1**

| bond | length (Å) |
| --- | --- |
| C1-O2 | 1.415 |
| O2-C3 | 1.358 |
| C3:C4 | 1.397 |
| C4:C5 | 1.383 |
| C5:C6 | 1.399 |
| C6-C7 | 1.512 |
| C7-C8 | 1.507 |
| C8=O9 | 1.209 |
| C8-C10 | 1.541 |
| C10=O11 | 1.218 |
| C10-C12 | 1.494 |
| C12-B13 | 1.587 |
| B13-O14 | 1.360 |
| B13-O15 | 1.355 |
| C6:C16 | 1.388 |
| C16:C17 | 1.395 |
| C17:C3 | 1.391 |

| angle | value (degrees) |
| --- | --- |
| C1-O2-C3 | 116.9 |
| O2-C3-C4 | 115.8 |
| O2-C3-C17 | 124.5 |
| C4-C3-C17 | 119.8 |
| C3-C4-C5 | 120.0 |
| C4-C5-C6 | 121.0 |
| C5-C6-C7 | 120.0 |
| C5-C6-C16 | 118.4 |
| C7-C6-C16 | 121.5 |
| C6-C7-C8 | 108.3 |
| C7-C8-O9 | 124.4 |
| C7-C8-C10 | 116.2 |
| O9-C8-C10 | 119.4 |
| C8-C10-O11 | 118.0 |

**COc1ccc(CC(=O)C(=O)CC(F)F)cc1**

| bond | length (Å) |
| --- | --- |
| C1-O2 | 1.415 |
| O2-C3 | 1.357 |
| C3:C4 | 1.391 |
| C4:C5 | 1.394 |
| C5:C6 | 1.388 |
| C6-C7 | 1.512 |
| C7-C8 | 1.505 |
| C8=O9 | 1.210 |
| C8-C10 | 1.536 |
| C10=O11 | 1.209 |
| C10-C12 | 1.507 |
| C12-C13 | 1.504 |
| C13-F14 | 1.358 |
| C13-F15 | 1.359 |
| C6:C16 | 1.399 |
| C16:C17 | 1.382 |
| C17:C3 | 1.397 |

| angle | value (degrees) |
| --- | --- |
| C1-O2-C3 | 116.9 |
| O2-C3-C4 | 124.5 |
| O2-C3-C17 | 115.7 |
| C4-C3-C17 | 119.8 |
| C3-C4-C5 | 119.5 |
| C4-C5-C6 | 121.3 |
| C5-C6-C7 | 121.4 |
| C5-C6-C16 | 118.5 |
| C7-C6-C16 | 120.0 |
| C6-C7-C8 | 108.0 |
| C7-C8-O9 | 124.8 |
| C7-C8-C10 | 116.6 |
| O9-C8-C10 | 118.5 |
| C8-C10-O11 | 120.3 |

**COc1ccc(CC(=O)C(=O)C[C@@H]2CO2)cc1**

| bond | length (Å) |
| --- | --- |
| C1-O2 | 1.414 |
| O2-C3 | 1.360 |
| C3:C4 | 1.396 |
| C4:C5 | 1.384 |
| C5:C6 | 1.397 |
| C6-C7 | 1.510 |
| C7-C8 | 1.510 |
| C8=O9 | 1.209 |
| C8-C10 | 1.535 |
| C10=O11 | 1.211 |
| C10-C12 | 1.506 |
| C12-C13 | 1.510 |
| C13-C14 | 1.462 |
| C14-O15 | 1.436 |
| C6:C16 | 1.389 |
| C16:C17 | 1.393 |
| C17:C3 | 1.392 |
| O15-C13 | 1.427 |

| angle | value (degrees) |
| --- | --- |
| C1-O2-C3 | 116.9 |
| O2-C3-C4 | 115.8 |
| O2-C3-C17 | 124.4 |
| C4-C3-C17 | 119.8 |
| C3-C4-C5 | 120.0 |
| C4-C5-C6 | 121.0 |
| C5-C6-C7 | 121.4 |
| C5-C6-C16 | 118.4 |
| C7-C6-C16 | 120.2 |
| C6-C7-C8 | 110.5 |
| C7-C8-O9 | 124.5 |
| C7-C8-C10 | 116.1 |
| O9-C8-C10 | 119.3 |
| C8-C10-O11 | 119.2 |